# Geometry (calculated, gas phase, Å, at the energy minimum)

## C=C(CO/C=C\C(F)(F)F)Oc1ccccc1, C12H11F3O2

28
C=C(CO/C=C\C(F)(F)F)Oc1ccccc1 C12H11F3O2
C -1.549 0.552 -0.630
H -0.120 -1.358 3.652
H 1.672 -2.141 -4.018
C -0.424 -0.428 3.204
F 1.223 0.496 4.558
C -2.528 0.599 0.495
C 0.349 -0.672 -1.286
H -2.003 2.403 -1.460
H 3.540 0.403 -1.123
H -3.165 1.472 0.404
C 1.465 -0.003 -0.800
H 1.383 0.581 0.106
C 0.279 0.803 3.656
F 0.898 1.444 2.650
H -1.845 -1.334 1.934
O -1.848 0.727 1.744
C -1.382 -0.417 2.277
C 2.741 -0.876 -2.653
F -0.535 1.697 4.231
C -1.389 1.520 -1.531
C 0.406 -1.440 -2.437
H 3.678 -0.958 -3.185
C 2.664 -0.109 -1.493
O -0.839 -0.619 -0.575
H -3.143 -0.305 0.504
H -0.483 -1.949 -2.780
H -0.659 1.454 -2.323
C 1.615 -1.542 -3.121

Rotational constants (GHz): 0.761, 0.273, 0.226

## C#CC[C@](C)(C[C@H](N)CCO)C1(SC)CSC1, C13H23NOS2

40
C#CC[C@](C)(C[C@H](N)CCO)C1(SC)CSC1 C13H23NOS2
H 2.631 1.611 -1.468
H -2.373 -1.524 -1.487
H 0.332 1.484 0.512
H -0.210 -0.574 4.519
S 0.069 -0.866 2.217
C 0.749 1.272 -0.475
H 0.214 1.717 -2.398
C -0.494 -1.086 -0.465
N -0.125 1.912 -1.462
C 2.304 3.268 -0.136
H 2.780 1.234 0.247
S -3.547 -0.262 1.314
H 1.562 -0.637 -0.036
C 0.780 -0.241 -0.687
C -0.915 -0.552 3.691
C 0.642 -2.998 -1.655
H -1.979 1.111 -0.011
H -1.668 -1.320 3.851
H -2.335 -2.265 2.102
H 1.122 -0.435 -1.709
C 1.208 -3.352 -2.659
H -1.779 0.121 -1.752
C -0.043 -2.571 -0.436
H -1.649 1.245 1.725
H -0.999 -1.240 -2.546
H -1.392 0.424 3.659
H 1.708 -3.673 -3.539
O 3.653 3.704 -0.054
C -1.189 -0.772 0.894
H -2.681 -2.350 0.370
C 2.190 1.794 -0.481
H -0.912 -3.215 -0.291
C -1.968 0.573 0.931
H 0.618 -2.738 0.415
C -2.412 -1.685 1.186
H 1.878 3.451 0.850
C -1.481 -0.914 -1.625
H -0.111 2.918 -1.353
H 1.755 3.884 -0.855
H 4.067 3.549 -0.905

Rotational constants (GHz): 0.421, 0.272, 0.219

## C#CC[C@](C)(C[C@@H](N)CCO)C1(SC)CSC1, C13H23NOS2

40
C#CC[C@](C)(C[C@@H](N)CCO)C1(SC)CSC1 C13H23NOS2
C 0.620 -1.202 1.213
H -3.072 -0.407 -0.649
H -1.503 2.266 0.241
C 1.989 -1.163 0.704
H 4.110 -1.148 -0.099
C 0.449 -2.418 -2.711
H -3.245 -1.323 -1.976
H -0.777 0.909 -1.142
C -1.645 -0.259 1.451
H 0.202 -3.348 -2.187
C 3.115 -1.159 0.273
H 0.653 -1.254 2.301
H 1.260 -1.944 -2.161
H -2.062 -1.221 1.153
H -0.546 -0.618 -3.339
C 1.205 2.920 3.382
H -1.264 -2.032 -0.757
C -0.405 -0.047 -0.769
C -0.289 -0.031 0.771
H 0.602 -0.165 -1.169
H 1.435 2.913 4.445
S 0.626 3.457 0.032
N -2.658 -0.619 -1.547
H -1.080 3.041 1.778
H 0.433 3.662 3.191
C -0.682 2.530 0.904
H 2.103 3.176 2.827
H 1.744 1.330 -0.462
H 0.155 -2.131 0.872
C 1.492 1.897 0.427
H -1.537 -0.264 2.534
O 0.977 -2.696 -3.999
H 2.391 2.032 1.023
C -1.294 -1.131 -1.388
H -2.360 0.522 1.196
C 0.275 1.350 1.226
C -0.775 -1.520 -2.769
S 0.642 1.251 3.013
H -1.568 -2.047 -3.309
H 0.286 -3.107 -4.522

Rotational constants (GHz): 0.573, 0.236, 0.224

## C=CC1CCCCCC1, C9H16

25
C=CC1CCCCCC1 C9H16
C 0.722 -0.355 -2.314
C 0.368 0.756 2.069
H 1.842 -1.473 -0.154
H 1.013 -1.133 -4.254
H -1.681 0.545 2.691
H 1.754 -0.881 2.132
C 0.138 -0.460 -0.938
H 1.317 0.533 -2.512
C -1.713 0.496 0.553
H -0.449 -1.385 -0.894
C -0.832 0.702 -0.681
H 0.589 0.851 3.133
H 0.941 1.543 1.573
C 1.276 -0.569 0.082
H -1.311 2.082 1.950
C 0.565 -1.260 -3.279
C -1.129 1.008 1.871
H -1.933 -0.570 0.639
H -1.470 0.793 -1.562
C 0.873 -0.593 1.556
H 0.126 -1.372 1.732
H -0.020 -2.156 -3.113
H -0.275 1.642 -0.606
H -2.675 0.986 0.397
H 1.961 0.271 -0.071

Rotational constants (GHz): 3.008, 1.048, 0.855